**Calculated conformers (gas phase, atoms numbered as in the SMILES, hydrogens last, ±0.1 kcal/mol)**

**CS[C@](B(O)O)(c1nc[nH]n1)[C@H](Cl)CO**

conformer: shape, relative energy (kcal/mol)
1: C1-S2-C3-B4 47°; S2-C3-B4-O5 -107°; C3-B4-O5-H19 -4°; C3-B4-O6-H20 180°; S2-C3-C7-N8 -75°; hydrogen bond O5-H···N11 1.86 Å, 0.00
2: C1-S2-C3-B4 51°; S2-C3-B4-O5 -111°; C3-B4-O5-H19 -3°; C3-B4-O6-H20 1°; S2-C3-C7-N8 -79°; hydrogen bond O5-H···N11 1.91 Å, 0.32
3: C1-S2-C3-B4 49°; S2-C3-B4-O5 64°; C3-B4-O5-H19 1°; C3-B4-O6-H20 0°; S2-C3-C7-N8 92°; hydrogen bond O6-H···N8 1.89 Å, 0.50
4: C1-S2-C3-B4 167°; S2-C3-B4-O5 179°; C3-B4-O5-H19 15°; C3-B4-O6-H20 7°; S2-C3-C7-N8 -178°; hydrogen bond O5-H···N8 2.10 Å, 3.26
5: C1-S2-C3-B4 158°; S2-C3-B4-O5 167°; C3-B4-O5-H19 177°; C3-B4-O6-H20 0°; S2-C3-C7-N8 -155°, 3.36

**CS[C@](B(O)O)(c1nc[nH]n1)[C@@H](Cl)CO**

1: C1-S2-C3-B4 62°; S2-C3-B4-O5 -146°; C3-B4-O5-H19 1°; C3-B4-O6-H20 -9°; S2-C3-C7-N8 -17°; hydrogen bond O5-H···N11 1.94 Å, 0.00
2: C1-S2-C3-B4 58°; S2-C3-B4-O5 -127°; C3-B4-O5-H19 -16°; C3-B4-O6-H20 -13°; S2-C3-C7-N8 -21°; hydrogen bond O5-H···N11 2.00 Å, 1.10
3: C1-S2-C3-B4 -35°; S2-C3-B4-O5 -66°; C3-B4-O5-H19 -2°; C3-B4-O6-H20 -6°; S2-C3-C7-N8 -149°; hydrogen bond O5-H···N11 2.20 Å, 2.04
4: C1-S2-C3-B4 -68°; S2-C3-B4-O5 -109°; C3-B4-O5-H19 -10°; C3-B4-O6-H20 -1°; S2-C3-C7-N8 133°; hydrogen bond O5-H···N8 1.86 Å, 4.34
5: C1-S2-C3-B4 154°; S2-C3-B4-O5 -107°; C3-B4-O5-H19 2°; C3-B4-O6-H20 1°; S2-C3-C7-N8 -97°; hydrogen bond O5-H···N11 1.90 Å, 5.06

**C#Cc1cc(C=C)[nH]n1**

1: C4-C5-C6-C7 -179°, 0.00
2: C4-C5-C6-C7 0°, 0.17

15
C#Cc1cc(C=C)[nH]n1 conformer 1, 0.00 kcal/mol
C 1.625 0.527 3.799
C 1.285 0.373 2.652
C 0.839 0.191 1.313
C -0.493 0.095 0.855
C -0.392 -0.073 -0.511
C -1.434 -0.229 -1.510
C -1.239 -0.400 -2.821
N 0.938 -0.068 -0.779
N 1.709 0.090 0.304
H 1.939 0.662 4.804
H -1.392 0.142 1.442
H -2.443 -0.199 -1.121
H -0.252 -0.439 -3.262
H -2.076 -0.508 -3.493
H 1.383 -0.166 -1.673

15
C#Cc1cc(C=C)[nH]n1 conformer 2, 0.17 kcal/mol
C -0.722 -3.834 1.028
C -0.711 -2.641 0.853
C -0.657 -1.237 0.618
C 0.310 -0.532 -0.127
C -0.081 0.791 -0.056
C 0.466 2.023 -0.598
C 1.565 2.097 -1.352
N -1.211 0.792 0.698
N -1.587 -0.418 1.122
H -0.744 -4.882 1.190
H 1.161 -0.942 -0.639
H -0.077 2.930 -0.359
H 1.918 3.047 -1.723
H 2.133 1.215 -1.613
H -1.763 1.589 0.957

**O=[N+]([O-])[C@]1(CCO)CS1**

1: O1-N2-C4-C5 153°; N2-C4-C5-C6 -63°; C4-C5-C6-O7 -60°; C5-C6-O7-H14 176°, 0.00
2: O1-N2-C4-C5 154°; N2-C4-C5-C6 -75°; C4-C5-C6-O7 51°; C5-C6-O7-H14 55°, 0.93
3: O1-N2-C4-C5 159°; N2-C4-C5-C6 179°; C4-C5-C6-O7 70°; C5-C6-O7-H14 175°, 1.23
4: O1-N2-C4-C5 154°; N2-C4-C5-C6 76°; C4-C5-C6-O7 -96°; C5-C6-O7-H14 56°; hydrogen bond O7-H···O3 1.98 Å, 1.78
5: O1-N2-C4-C5 -9°; N2-C4-C5-C6 76°; C4-C5-C6-O7 172°; C5-C6-O7-H14 174°, 1.97

16
O=[N+]([O-])[C@]1(CCO)CS1 conformer 1, 0.00 kcal/mol
O -2.266 1.317 0.612
N -1.064 1.255 0.787
O -0.324 2.213 0.949
C -0.411 -0.099 0.824
C 1.031 -0.076 0.393
C 1.207 0.361 -1.048
O 0.505 -0.567 -1.866
C -1.297 -1.234 0.511
S -0.890 -1.051 2.273
H 1.410 -1.090 0.512
H 1.600 0.581 1.046
H 2.272 0.363 -1.287
H 0.822 1.373 -1.189
H 0.558 -0.274 -2.777
H -0.833 -2.066 0.004
H -2.320 -1.007 0.257

16
O=[N+]([O-])[C@]1(CCO)CS1 conformer 2, 0.93 kcal/mol
O 0.166 -1.555 2.124
N 0.744 -0.910 1.274
O 1.804 -0.321 1.432
C 0.145 -0.848 -0.106
C 0.521 0.389 -0.876
C -0.226 1.625 -0.390
O -0.146 1.816 1.008
C -1.189 -1.464 -0.235
S 0.170 -2.456 -0.916
H 0.273 0.211 -1.922
H 1.598 0.532 -0.812
H -1.289 1.524 -0.605
H 0.142 2.499 -0.934
H 0.779 1.839 1.265
H -1.642 -1.863 0.659
H -1.851 -1.020 -0.966

16
O=[N+]([O-])[C@]1(CCO)CS1 conformer 3, 1.23 kcal/mol
O 1.018 -2.358 1.804
N 0.041 -1.730 1.442
O -1.119 -2.050 1.649
C 0.257 -0.442 0.682
C -0.969 -0.055 -0.110
C -0.859 1.236 -0.890
O 0.044 1.050 -1.976
C 1.646 -0.239 0.223
S 1.160 0.772 1.654
H -1.201 -0.868 -0.801
H -1.806 0.028 0.580
H -1.854 1.485 -1.264
H -0.519 2.043 -0.237
H 0.049 1.850 -2.504
H 2.354 -1.019 0.453
H 1.759 0.298 -0.706

16
O=[N+]([O-])[C@]1(CCO)CS1 conformer 4, 1.78 kcal/mol
O 0.252 -0.105 2.799
N 0.579 -0.012 1.633
O 1.724 0.184 1.245
C -0.477 -0.158 0.573
C -0.180 0.537 -0.735
C 0.843 -0.126 -1.662
O 2.154 0.373 -1.533
C -1.856 -0.227 1.105
S -1.183 -1.812 0.538
H 0.128 1.566 -0.541
H -1.139 0.574 -1.253
H 0.555 0.078 -2.691
H 0.808 -1.212 -1.522
H 2.400 0.284 -0.609
H -1.983 -0.145 2.173
H -2.627 0.200 0.481

**C[S@](=O)N[C@@H](CN)C(=O)O**

1: C1-S2-N4-C5 69°; S2-N4-C5-C6 132°; N4-C5-C6-N7 -49°; C5-C6-N7-H18 175°; N4-C5-C8-O9 168°; hydrogen bond N4-H···N7 2.18 Å, 0.00
2: C1-S2-N4-C5 178°; S2-N4-C5-C6 93°; N4-C5-C6-N7 64°; C5-C6-N7-H18 177°; N4-C5-C8-O9 6°; hydrogen bond N4-H···O9 2.15 Å, 0.17
3: C1-S2-N4-C5 176°; S2-N4-C5-C6 139°; N4-C5-C6-N7 -171°; C5-C6-N7-H18 61°; N4-C5-C8-O9 -127°; hydrogen bond N7-H···O9 2.29 Å; hydrogen bond O10-H···O3 1.75 Å, 0.54
4: C1-S2-N4-C5 178°; S2-N4-C5-C6 141°; N4-C5-C6-N7 -60°; C5-C6-N7-H18 -68°; N4-C5-C8-O9 -136°; hydrogen bond O10-H···O3 1.75 Å, 1.08
5: C1-S2-N4-C5 177°; S2-N4-C5-C6 147°; N4-C5-C6-N7 -63°; C5-C6-N7-H18 -179°; N4-C5-C8-O9 -28°, 1.17

**Oc1ccccc1Sc1cnccn1**

1: H15-O1-C2-C3 -177°; C6-C7-S8-C9 -94°; C7-S8-C9-C10 3°, 0.00
2: H15-O1-C2-C3 146°; C6-C7-S8-C9 -120°; C7-S8-C9-C10 139°; hydrogen bond O1-H···N14 1.82 Å, 0.15
3: H15-O1-C2-C3 -177°; C6-C7-S8-C9 -98°; C7-S8-C9-C10 174°, 0.80
4: H15-O1-C2-C3 -2°; C6-C7-S8-C9 -118°; C7-S8-C9-C10 9°, 3.93